Calculated vibrations (isolated molecules, harmonic)

FC(F)(F)c1ccc(Oc2ccccc2)[nH]1, C11H8F3NO

Harmonic vibrations (cm^-1): 12, 18, 36, 76, 120, 142, 217, 284, 291, 376, 394, 414, 418, 456, 465, 508, 553, 568, 595, 617, 662, 698, 701, 744, 757, 764, 801, 837, 842, 871, 909, 958, 982, 1000, 1016, 1025, 1045, 1050, 1101, 1120, 1157, 1171, 1187, 1214, 1228, 1263, 1288, 1326, 1355, 1358, 1453, 1488, 1493, 1527, 1559, 1642, 1645, 1657, 3187, 3194, 3205, 3210, 3216, 3267, 3279, 3667
Zero-point energy: 453 kJ/mol
Entropy at 298.15 K (vibrations below 60 cm^-1 counted as 60): 480.3 J/(mol K)
Rotational constants (GHz): 1.342, 0.242, 0.231

FC(F)c1ccc(-c2ccc(C(F)(F)F)cc2)[nH]1, C12H8F5N

Harmonic vibrations (cm^-1): 4, 23, 36, 54, 66, 108, 141, 162, 215, 239, 270, 381, 394, 400, 410, 447, 454, 467, 510, 520, 586, 590, 604, 642, 665, 700, 702, 753, 789, 795, 803, 849, 858, 872, 947, 975, 990, 1015, 1034, 1059, 1067, 1076, 1094, 1118, 1133, 1178, 1206, 1210, 1247, 1276, 1319, 1340, 1344, 1359, 1365, 1387, 1424, 1471, 1488, 1526, 1583, 1620, 1640, 1670, 3126, 3183, 3196, 3212, 3214, 3249, 3263, 3666
Zero-point energy: 477 kJ/mol
Entropy at 298.15 K (vibrations below 60 cm^-1 counted as 60): 524.8 J/(mol K)
Rotational constants (GHz): 1.234, 0.145, 0.136

FC(F)c1ccc(-c2ccccc2)[nH]1, C11H9F2N

Harmonic vibrations (cm^-1): 26, 44, 82, 89, 136, 185, 280, 328, 403, 408, 421, 450, 505, 519, 589, 626, 665, 686, 701, 706, 770, 797, 801, 854, 867, 926, 947, 986, 1005, 1012, 1018, 1048, 1057, 1061, 1080, 1102, 1115, 1174, 1203, 1246, 1275, 1314, 1338, 1354, 1363, 1391, 1441, 1483, 1493, 1515, 1570, 1624, 1638, 1659, 3122, 3173, 3184, 3193, 3200, 3210, 3248, 3263, 3668
Zero-point energy: 464 kJ/mol
Entropy at 298.15 K (vibrations below 60 cm^-1 counted as 60): 448.9 J/(mol K)
Rotational constants (GHz): 1.763, 0.331, 0.297